**Computed interaction energies (gas phase, molecules kept rigid in the shapes that they have in contact, zero with the same shapes far apart, ±0.1 kcal/mol)**

C[C@@](N)(O)CN and dimethyl ether (COC), H···O

distance (Å): energy (kcal/mol)
- 1.71: -1.7
- 1.91: -4.6
- 2.11: -5.2
- 2.31: -4.8
- 2.51: -4.2
- 2.81: -3.1
- 3.11: -2.2
- 3.61: -1.2
- 4.11: -0.7
- 5.11: -0.3
- 6.11: -0.1
- 8.11: 0.0

ammonium ([NH4+]) and OC=O, H···O

- 1.23: -10.6
- 1.43: -20.9
- 1.63: -23.0
- 1.83: -21.9
- 2.03: -19.6
- 2.33: -16.0
- 2.63: -13.0
- 3.13: -9.4
- 3.63: -7.1
- 4.63: -4.5
- 5.63: -3.1
- 7.63: -1.7